Heats of reaction, computed (isolated molecules, 298.15 K, from a machine-learned potential, ±2 kJ/mol)

reaction: heat of reaction (kJ/mol)
- O=[N+]([O-])C1C2C(Cl)C21 ⇌ O=[N+]([O-])C1C2=CC21 + Cl (hydrogen chloride): 178.9
- OCC1C2C(C3CO3)C12 + [H][H] (hydrogen) ⇌ OCCC1CC1C1CO1: -205.5